## Calculated deprotonation enthalpy by substituent (isolated molecules, 298.15 K, machine-learned potential, ±0.019 eV)

substituent	molecule	product	deprotonation enthalpy (eV)
cyano	COC(=O)NCC#N	COC(=O)[N-]CC#N	14.950
acetamido	COC(=O)NCNC(C)=O	COC(=O)[N-]CNC(C)=O	15.222
formyl	COC(=O)NCC=O	COC(=O)[N-]CC=O	15.250
mercapto	COC(=O)NCS	COC(=O)[N-]CS	15.289
hydroxymethyl	COC(=O)NCCO	COC(=O)[N-]CCO	15.299
methylthio	COC(=O)NCSC	COC(=O)[N-]CSC	15.371
methoxycarbonyl	COC(=O)CNC(=O)OC	COC(=O)C[N-]C(=O)OC	15.443
phenyl	COC(=O)NCc1ccccc1	COC(=O)[N-]Cc1ccccc1	15.444
amino	COC(=O)NCN	COC(=O)[N-]CN	15.536
cyclopropyl	COC(=O)NCC1CC1	COC(=O)[N-]CC1CC1	15.597
isopropyl	COC(=O)NCC(C)C	COC(=O)[N-]CC(C)C	15.603
methyl	CCNC(=O)OC	CC[N-]C(=O)OC	15.659